Calculated conformers (gas phase, atoms numbered as in the SMILES, hydrogens last, ±0.1 kcal/mol)

CP(C)/C=C/[C@@H]1C[C@@H]1CO:

conformer  shape                                                                       ΔE (kcal/mol)
1          C1-P2-C4-C5 132°; C4-C5-C6-C7 -153°; C7-C8-C9-O10 -146°; C8-C9-O10-H25 57°  0.00
2          C1-P2-C4-C5 18°; C4-C5-C6-C7 -155°; C7-C8-C9-O10 -144°; C8-C9-O10-H25 54°   0.52
3          C1-P2-C4-C5 -128°; C4-C5-C6-C7 -20°; C7-C8-C9-O10 82°; C8-C9-O10-H25 -51°   1.98
4          C1-P2-C4-C5 138°; C4-C5-C6-C7 -12°; C7-C8-C9-O10 -149°; C8-C9-O10-H25 -60°  2.28

CP(C)/C=C/[C@@H]1C[C@H]1CO:

conformer  shape                                                                      ΔE (kcal/mol)
1          C1-P2-C4-C5 132°; C4-C5-C6-C7 -13°; C7-C8-C9-O10 153°; C8-C9-O10-H25 -52°  0.00
2          C1-P2-C4-C5 -135°; C4-C5-C6-C7 82°; C7-C8-C9-O10 152°; C8-C9-O10-H25 -51°  0.01
3          C1-P2-C4-C5 -131°; C4-C5-C6-C7 -18°; C7-C8-C9-O10 146°; C8-C9-O10-H25 61°  0.70
4          C1-P2-C4-C5 -131°; C4-C5-C6-C7 91°; C7-C8-C9-O10 154°; C8-C9-O10-H25 174°  1.04
5          C1-P2-C4-C5 -132°; C4-C5-C6-C7 87°; C7-C8-C9-O10 34°; C8-C9-O10-H25 -76°   1.31